**Isomers, computed (isolated molecules, 298.15 K)**

**C17H21N3O3 (±1 kcal/mol)**

| isomer | ΔH relative to the lowest isomer listed (kcal/mol) |
| --- | --- |
| CC(=O)N[C@@H]1CC[C@@H](/N=C/c2cccc(C(=O)C(C)=O)c2)CN1 | 0.0 |
| CCc1cc(C=O)c(CCCc2cc(C(=O)C/C=N/O)c[nH]2)[nH]1 | 31.7 |
| CC(=O)[C@@](C)(N[C@@H]1CC[C@@H]([N+](=O)[O-])C[C@@H]1C#N)c1ccccc1 | 57.7 |

**C6H7F3O2S (±0.2 kcal/mol)**

| isomer | ΔH relative to the lowest isomer listed (kcal/mol) |
| --- | --- |
| CSC(=O)/C=C/[C@@H](O)C(F)(F)F | 0.0 |
| CSC(=O)/C=C\[C@@H](O)C(F)(F)F | 0.1 |

**CH6NP (±0.17 kcal/mol)**

| isomer | ΔH relative to the lowest isomer listed (kcal/mol) |
| --- | --- |
| C[P@@H]N | 0.0 |
| NCP | 16.2 |

**C9H15P (±0.2 kcal/mol)**

| isomer | ΔH relative to the lowest isomer listed (kcal/mol) |
| --- | --- |
| C=CC/C=C/C(=C)P(C)C | 0.0 |
| C=CC/C=C\C(=C)P(C)C | 2.6 |

**C7H9F3OS (±0.2 kcal/mol)**

| isomer | ΔH relative to the lowest isomer listed (kcal/mol) |
| --- | --- |
| FC(F)(F)[C@@H]1CC[C@H]2OCS[C@@H]12 | 0.0 |
| FC(F)(F)[C@@H]1CC[C@@H]2OCS[C@@H]21 | 2.0 |
| FC(F)(F)[C@@H]1CC[C@@H]2OCS[C@H]21 | 9.4 |
| FC(F)(F)[C@@H]1CC[C@H]2OCS[C@H]12 | 11.9 |

**C13H18N4O2S (±0.3 kcal/mol)**

| isomer | ΔH relative to the lowest isomer listed (kcal/mol) |
| --- | --- |
| O=S(=O)([C@@H]1CC[C@@H]2CNC[C@@H]2C1)[C@@H]1Cc2ncnnc21 | 0.0 |
| O=S(=O)([C@@H]1CC[C@H]2CNC[C@@H]2C1)[C@@H]1Cc2ncnnc21 | 0.2 |
| O=S(=O)([C@@H]1CC[C@@H]2CNC[C@H]2C1)[C@H]1Cc2ncnnc21 | 1.8 |
| O=S(=O)([C@@H]1CC[C@@H]2CNC[C@H]2C1)[C@@H]1Cc2ncnnc21 | 2.3 |

**C15H16O2 (±0.3 kcal/mol)**

| isomer | ΔH relative to the lowest isomer listed (kcal/mol) |
| --- | --- |
| C=C/C=C(/C(=O)C1CC1)c1ccc(OC)cc1 | 0.0 |
| C=C/C=C(\C(=O)C1CC1)c1ccc(OC)cc1 | 1.0 |

**C7H17NSi (±0.4 kcal/mol)**

| isomer | ΔH relative to the lowest isomer listed (kcal/mol) |
| --- | --- |
| CC/C(=N\C)[Si](C)(C)C | 0.0 |
| C[Si](C)(C)[C@@H]1CC[C@H]1N | 1.3 |
| C[Si](C)(CCN)C1CC1 | 8.2 |
| CN(C)[C@@H]1CC[C@@H]([SiH3])C1 | 25.4 |
| NC[C@@H](C[SiH3])C1CCC1 | 33.1 |
| NC[C@@H]([SiH3])CC1CCC1 | 35.9 |